# Tautomeric equilibria (calculated, gas phase, 298.15 K, ±0.014 to 0.04 eV)

| tautomer A | tautomer B | ΔH (A to B) (eV) | ΔG (A to B) (eV) |
| --- | --- | --- | --- |
| C1=Nc2nc3c(nc2NC1=CCn1cncn1)CCC3 | c1ncn(CCc2cnc3nc4c(nc3n2)CCC4)n1 | -0.377 | -0.373 |
| C1=CC2N=C3NC(CCn4cncn4)=CN=C3NC2=C1 | c1ncn(CCc2cnc3nc4c(nc3n2)CCC4)n1 | -1.221 | -1.211 |
| C1=CC2=NC3=NC(CCn4cncn4)=CNC3=NC2C1 | c1ncn(CCc2cnc3nc4c(nc3n2)CCC4)n1 | -0.997 | -0.992 |
| C1=Cc2nc3c(nc2C1)NC=C(CCn1cncn1)N3 | c1ncn(CCc2cnc3nc4c(nc3n2)CCC4)n1 | -0.549 | -0.533 |
| C=CCOC(O)=CO | C=CCOC(=O)CO | -1.207 | -1.177 |
| C=CCOC(O)C=O | C=CCOC(=O)CO | -0.804 | -0.799 |
| C=C(O)COC(=O)C(N)=C(C)O | CC(=O)COC(=O)C(N)C(C)=O | -0.538 | -0.560 |
| C=C(O)C(=N)C(O)OC=C(C)O | CC(=O)COC(=O)C(N)C(C)=O | -1.668 | -1.703 |
| CC(=O)COC(O)C(=N)C(C)=O | CC(=O)COC(=O)C(N)C(C)=O | -0.860 | -0.851 |
| CC(C)(C)c1cccc(CC=[N+]([O-])O)c1 | CC(C)(C)c1cccc(CC[N+](=O)[O-])c1 | -0.519 | -0.512 |
| CS(=O)(=O)C1=C(O)CC1 | CS(=O)(=O)C1CCC1=O | -0.435 | -0.447 |
| CS(=O)(=O)C1CC=C1O | CS(=O)(=O)C1CCC1=O | -0.546 | -0.562 |
| CCOCP(C)C1C=C(C=O)N=C1S | CCOCP(C)c1cc(C=O)[nH]c1S | -0.738 | -0.729 |
| CCOCP(C)C1C=C(C=O)NC1=S | CCOCP(C)c1cc(C=O)[nH]c1S | -0.325 | -0.322 |
| CCOCP(C)C1=CC(=CO)N=C1S | CCOCP(C)c1cc(C=O)[nH]c1S | -0.577 | -0.572 |
| CCOCP(C)C1=CC(C=O)N=C1S | CCOCP(C)c1cc(C=O)[nH]c1S | -0.870 | -0.843 |
| CC(O)=C(C)CCCc1ccccc1 | CC(=O)C(C)CCCc1ccccc1 | -0.444 | -0.438 |
| C=C(O)C(C)CCCc1ccccc1 | CC(=O)C(C)CCCc1ccccc1 | -0.510 | -0.516 |
| CC(O)=NC1CN(S(C)(=O)=O)CCO1 | CC(=O)NC1CN(S(C)(=O)=O)CCO1 | -0.441 | -0.476 |
| C=C(O)NC1CN(S(C)(=O)=O)CCO1 | CC(=O)NC1CN(S(C)(=O)=O)CCO1 | -1.087 | -1.123 |
| COCC=C(O)CC1CO1 | COCCC(O)=CC1CO1 | -0.070 | -0.076 |
| COCCC(=O)CC1CO1 | COCCC(O)=CC1CO1 | 0.272 | 0.304 |
| OC=CC(O)c1ccco1 | O=CCC(O)c1ccco1 | -0.324 | -0.336 |
| C=C(O)N=c1cc[nH]c(NC(C)=O)c1 | CC(=O)Nc1ccnc(NC(C)=O)c1 | -1.684 | -1.719 |
| C=C(O)Nc1ccnc(N=C(C)O)c1 | CC(=O)Nc1ccnc(NC(C)=O)c1 | -1.302 | -1.372 |
| CC(=O)N=c1cc[nH]c(N=C(C)O)c1 | CC(=O)Nc1ccnc(NC(C)=O)c1 | -1.323 | -1.355 |
| C=C(O)Nc1ccnc(NC(=C)O)c1 | CC(=O)Nc1ccnc(NC(C)=O)c1 | -1.981 | -2.046 |
| C=CC=NC(=C)O | C=CC=NC(C)=O | -0.627 | -0.664 |